Electron affinities of radicals, calculated (gas phase, 298.15 K, machine-learned potential, ±2 kJ/mol)

radical: anion; electron affinity (kJ/mol)
CC(C)(C)c1cccc(CC[NH])c1: CC(C)(C)c1cccc(CC[NH-])c1; 96.8
CC(C)(C)c1cccc(CC[O])c1: CC(C)(C)c1cccc(CC[O-])c1; 205.4
CC(C)(C)c1cccc(CC[S])c1: CC(C)(C)c1cccc(CC[S-])c1; 213.3